Computed heats of reaction (gas phase, 298.15 K, ±0.03 eV):

{"reaction": "OC1C(Cl)C(S)CCC1C(F)(F)F + hydrogen chloride (Cl) → OC1CC(S)CCC1C(F)(F)F + chlorine (ClCl)", "type": "reverse of the chlorination of a saturated carbon", "heat_of_reaction_ev": 1.309}
{"reaction": "O=C1CC(S)CCC1C(F)(F)F + hydrogen ([H][H]) → OC1CC(S)CCC1C(F)(F)F", "type": "reverse of the loss of hydrogen from the alcohol", "heat_of_reaction_ev": -0.834}
{"reaction": "CC1CCC(S)CC1O + fluoroform (FC(F)F) → OC1CC(S)CCC1C(F)(F)F + methane (C)", "type": "reverse of the exchange of groups with methane", "heat_of_reaction_ev": -0.375}
{"reaction": "FC(F)(F)C1=CCC(S)CC1 + water (O) → OC1CC(S)CCC1C(F)(F)F", "type": "reverse of the loss of water", "heat_of_reaction_ev": -0.466}
{"reaction": "OC1CC(S)CC(Cl)C1C(F)(F)F + hydrogen chloride (Cl) → OC1CC(S)CCC1C(F)(F)F + chlorine (ClCl)", "type": "reverse of the chlorination of a saturated carbon", "heat_of_reaction_ev": 1.147}
{"reaction": "FC(F)(F)C1C=CC(S)CC1 + water (O) → OC1CC(S)CCC1C(F)(F)F", "type": "reverse of the loss of water", "heat_of_reaction_ev": -0.455}